**Acidities (calculated, isolated molecules, 298.15 K, ±0.6 kcal/mol)**

O=C(O)CS(=O)(=O)NCCc1ccccc1

ion formed	atom	deprotonation enthalpy (kcal/mol)
O=C([O-])CS(=O)(=O)NCCc1ccccc1	O	322.4
O=C(O)[CH-]S(=O)(=O)NCCc1ccccc1	C	337.0
O=C(O)CS(=O)(=O)[N-]CCc1ccccc1	N	337.5

CNCc1c(B(O)O)cnn1C(=O)Oc1nc(C#N)c([N+](=O)[O-])[nH]1

ion formed	atom	deprotonation enthalpy (kcal/mol)
CNCc1c(B(O)O)cnn1C(=O)Oc1nc(C#N)c([N+](=O)[O-])[n-]1	N	303.1
CNCc1c(B([O-])O)cnn1C(=O)Oc1nc(C#N)c([N+](=O)[O-])[nH]1	O	338.9

CC(=O)NCC(=O)OCCl

ion formed	atom	deprotonation enthalpy (kcal/mol)
CC(=O)N[CH-]C(=O)OCCl	C	349.0
CC(=O)[N-]CC(=O)OCCl	N	350.2
[CH2-]C(=O)NCC(=O)OCCl	C	368.2

COC(O)(CCl)CC(N)=O

ion formed	atom	deprotonation enthalpy (kcal/mol)
COC([O-])(CCl)CC(N)=O	O	342.9
COC(O)(CCl)CC([NH-])=O	N	346.9
COC(O)([CH-]C(N)=O)CCl	C	355.7

CCN1Cc2ccnnc2C(CN)C1

ion formed	atom	deprotonation enthalpy (kcal/mol)
CCN1Cc2ccnnc2C(C[NH-])C1	N	387.3

CCC1CCC(=O)C(C(=O)OC)C1

ion formed	atom	deprotonation enthalpy (kcal/mol)
CCC1CCC(=O)[C-](C(=O)OC)C1	C	347.9
CCC1C[CH-]C(=O)C(C(=O)OC)C1	C	361.5

CC(=O)Oc1ccc2cc(N(C)C)oc2c1

ion formed	atom	deprotonation enthalpy (kcal/mol)
[CH2-]C(=O)Oc1ccc2cc(N(C)C)oc2c1	C	363.3